Effects of one substituent, calculated (isolated molecules, 298.15 K, from a machine-learned potential, ±0.02 eV)

Bond dissociation enthalpy:

substituent: molecule | product | bond dissociation enthalpy (eV)
- dimethylamino: CN(C)c1cc([N+](=O)[O-])[nH]n1 | CN(C)C1=N[N]C([N+](=O)[O-])=C1 + [H] | 3.886
- methylthio: CSc1cc([N+](=O)[O-])[nH]n1 | CSC1=N[N]C([N+](=O)[O-])=C1 + [H] | 4.253
- hydroxy: O=[N+]([O-])c1cc(O)n[nH]1 | O=[N+]([O-])C1=CC(O)=N[N]1 + [H] | 4.410
- vinyl: C=Cc1cc([N+](=O)[O-])[nH]n1 | C=CC1=N[N]C([N+](=O)[O-])=C1 + [H] | 4.493
- 4-cyanophenyl: N#Cc1ccc(-c2cc([N+](=O)[O-])[nH]n2)cc1 | N#Cc1ccc(C2=N[N]C([N+](=O)[O-])=C2)cc1 + [H] | 4.558
- isopropyl: CC(C)c1cc([N+](=O)[O-])[nH]n1 | CC(C)C1=N[N]C([N+](=O)[O-])=C1 + [H] | 4.729
- fluoromethyl: O=[N+]([O-])c1cc(CF)n[nH]1 | O=[N+]([O-])C1=CC(CF)=N[N]1 + [H] | 4.791
- carbamoyl: NC(=O)c1cc([N+](=O)[O-])[nH]n1 | NC(=O)C1=N[N]C([N+](=O)[O-])=C1 + [H] | 4.892
- H: O=[N+]([O-])c1ccn[nH]1 | O=[N+]([O-])C1=CC=N[N]1 + [H] | 4.905
- cyano: N#Cc1cc([N+](=O)[O-])[nH]n1 | N#CC1=N[N]C([N+](=O)[O-])=C1 + [H] | 4.910
- methylsulfonyl: CS(=O)(=O)c1cc([N+](=O)[O-])[nH]n1 | CS(=O)(=O)C1=N[N]C([N+](=O)[O-])=C1 + [H] | 4.973

- 4-methylphenyl: C=CC(OC(=O)CSC)c1ccc(C)cc1 | C=C[CH]c1ccc(C)cc1 + CSCC([O])=O | 2.847
- methylthio: C=CC(OC(=O)CSC)SC | C=C[CH]SC + CSCC([O])=O | 3.010
- carbamoyl: C=CC(OC(=O)CSC)C(N)=O | C=C[CH]C(N)=O + CSCC([O])=O | 3.042
- H: C=CCOC(=O)CSC | [CH2]C=C + CSCC([O])=O | 3.115
- allyl: C=CCC(C=C)OC(=O)CSC | C=C[CH]CC=C + CSCC([O])=O | 3.195
- ethyl: C=CC(CC)OC(=O)CSC | C=C[CH]CC + CSCC([O])=O | 3.212

Proton affinity:

substituent: molecule | product | proton affinity (eV)
- nitro: O=[N+]([O-])C(=S)Cc1ccc([N+](=O)[O-])cc1 | O=[N+]([O-])C(=[SH+])Cc1ccc([N+](=O)[O-])cc1 | 7.650
- acetyl: CC(=O)C(=S)Cc1ccc([N+](=O)[O-])cc1 | CC(=O)C(=[SH+])Cc1ccc([N+](=O)[O-])cc1 | 8.276
- H: O=[N+]([O-])c1ccc(CC=S)cc1 | O=[N+]([O-])c1ccc(CC=[SH+])cc1 | 8.288
- chloromethyl: O=[N+]([O-])c1ccc(CC(=S)CCl)cc1 | O=[N+]([O-])c1ccc(CC(=[SH+])CCl)cc1 | 8.377
- propynyl: CC#CC(=S)Cc1ccc([N+](=O)[O-])cc1 | CC#CC(=[SH+])Cc1ccc([N+](=O)[O-])cc1 | 8.772
- amino: NC(=S)Cc1ccc([N+](=O)[O-])cc1 | NC(=[SH+])Cc1ccc([N+](=O)[O-])cc1 | 9.100